Bonds broken and formed (calculated, gas phase, 298.15 K, bond dissociation enthalpies in kJ/mol, ±2 kJ/mol)

CCC(=O)CC(=O)OC(C)=O + hydrogen chloride (Cl) -> CC(=O)OC(=O)Cl + 2-butanone (CCC(C)=O)
Broken: C-C in CCC(=O)CC(=O)OC(C)=O 348.7, Cl-H in hydrogen chloride (Cl) 431.1
Formed: C-Cl in CC(=O)OC(=O)Cl 339.3, C-H in 2-butanone (CCC(C)=O) 403.3
ΔH = 779.8 - 742.6 = 37.2 kJ/mol

CCC(=O)CC(N)=O + bromine (BrBr) -> hydrogen bromide (Br) + NC(=O)CC(=O)CCBr
Broken: H-C in CCC(=O)CC(N)=O 426.1, Br-Br in bromine (BrBr) 192.5
Formed: H-Br in hydrogen bromide (Br) 364.7, C-Br in NC(=O)CC(=O)CCBr 293.5
ΔH = 618.6 - 658.2 = -39.6 kJ/mol